Computed enthalpies of homolysis of C=CC(CC#N)=NC (gas phase, 298.15 K, from a machine-learned potential, ±1.9 kJ/mol)

bond: radicals formed; enthalpy of homolysis (kJ/mol)
C-H: [CH]=CC(CC#N)=NC + [H]; 463
C-C: [CH2]C(C=C)=NC + [C]#N; 459
C-H: C=[C]C(CC#N)=NC + [H]; 428
C-C: [CH]=C + CN=[C]CC#N; 422
C-H: C=CC([CH]C#N)=NC + [H]; 362
C-H: [CH2]N=C(C=C)CC#N + [H]; 345
C-C: C=C[C]=NC + [CH2]C#N; 323
C-N: C=CC(=[N])CC#N + [CH3]; 313